Computed bond lengths and angles (isolated molecules, atoms numbered as in the SMILES, hydrogens last):

CN(c1ccccc1)[C@H]1N[C@](C)(NN)C[C@@H](P(C)C)[C@H]1C(N)=O:

{"bond": "C1-N2", "length_angstrom": 1.449}
{"bond": "N2-C3", "length_angstrom": 1.392}
{"bond": "C3:C4", "length_angstrom": 1.408}
{"bond": "C4:C5", "length_angstrom": 1.387}
{"bond": "C5:C6", "length_angstrom": 1.391}
{"bond": "C6:C7", "length_angstrom": 1.388}
{"bond": "C7:C8", "length_angstrom": 1.391}
{"bond": "N2-C9", "length_angstrom": 1.459}
{"bond": "C9-N10", "length_angstrom": 1.449}
{"bond": "N10-C11", "length_angstrom": 1.479}
{"bond": "C11-C12", "length_angstrom": 1.519}
{"bond": "C11-N13", "length_angstrom": 1.460}
{"bond": "N13-N14", "length_angstrom": 1.428}
{"bond": "C11-C15", "length_angstrom": 1.537}
{"bond": "C15-C16", "length_angstrom": 1.527}
{"bond": "C16-P17", "length_angstrom": 1.864}
{"bond": "P17-C18", "length_angstrom": 1.837}
{"bond": "P17-C19", "length_angstrom": 1.837}
{"bond": "C16-C20", "length_angstrom": 1.541}
{"bond": "C20-C21", "length_angstrom": 1.516}
{"bond": "C21-N22", "length_angstrom": 1.352}
{"bond": "C21=O23", "length_angstrom": 1.226}
{"bond": "C8:C3", "length_angstrom": 1.405}
{"bond": "C20-C9", "length_angstrom": 1.547}

{"angle": "C1-N2-C3", "value_degrees": 117.8}
{"angle": "C1-N2-C9", "value_degrees": 119.3}
{"angle": "C3-N2-C9", "value_degrees": 117.7}
{"angle": "N2-C3-C4", "value_degrees": 121.6}
{"angle": "N2-C3-C8", "value_degrees": 121.2}
{"angle": "C4-C3-C8", "value_degrees": 117.3}
{"angle": "C3-C4-C5", "value_degrees": 121.1}
{"angle": "C4-C5-C6", "value_degrees": 121.1}
{"angle": "C5-C6-C7", "value_degrees": 118.3}
{"angle": "C6-C7-C8", "value_degrees": 121.2}
{"angle": "C7-C8-C3", "value_degrees": 121.0}
{"angle": "N2-C9-N10", "value_degrees": 111.2}
{"angle": "N2-C9-C20", "value_degrees": 112.9}
{"angle": "N10-C9-C20", "value_degrees": 112.7}

CN(c1ccccc1)[C@H]1N[C@H]2NCC[C@@H]2S1:

{"bond": "C1-N2", "length_angstrom": 1.452}
{"bond": "N2-C3", "length_angstrom": 1.415}
{"bond": "C3:C4", "length_angstrom": 1.396}
{"bond": "C4:C5", "length_angstrom": 1.393}
{"bond": "C5:C6", "length_angstrom": 1.387}
{"bond": "C6:C7", "length_angstrom": 1.393}
{"bond": "C7:C8", "length_angstrom": 1.386}
{"bond": "N2-C9", "length_angstrom": 1.433}
{"bond": "C9-N10", "length_angstrom": 1.464}
{"bond": "N10-C11", "length_angstrom": 1.439}
{"bond": "C11-N12", "length_angstrom": 1.450}
{"bond": "N12-C13", "length_angstrom": 1.491}
{"bond": "C13-C14", "length_angstrom": 1.571}
{"bond": "C14-C15", "length_angstrom": 1.517}
{"bond": "C15-S16", "length_angstrom": 1.796}
{"bond": "C8:C3", "length_angstrom": 1.401}
{"bond": "S16-C9", "length_angstrom": 1.903}
{"bond": "C15-C11", "length_angstrom": 1.511}

{"angle": "C1-N2-C3", "value_degrees": 116.7}
{"angle": "C1-N2-C9", "value_degrees": 114.5}
{"angle": "C3-N2-C9", "value_degrees": 115.2}
{"angle": "N2-C3-C4", "value_degrees": 122.0}
{"angle": "N2-C3-C8", "value_degrees": 119.4}
{"angle": "C4-C3-C8", "value_degrees": 118.5}
{"angle": "C3-C4-C5", "value_degrees": 120.4}
{"angle": "C4-C5-C6", "value_degrees": 120.8}
{"angle": "C5-C6-C7", "value_degrees": 119.0}
{"angle": "C6-C7-C8", "value_degrees": 120.5}
{"angle": "C7-C8-C3", "value_degrees": 120.7}
{"angle": "N2-C9-N10", "value_degrees": 110.9}
{"angle": "N2-C9-S16", "value_degrees": 114.7}
{"angle": "N10-C9-S16", "value_degrees": 106.3}

CN(c1ccccc1)[C@H]1O[C@H](CCO)S[C@H]2CCC[C@@H]12:

{"bond": "C1-N2", "length_angstrom": 1.453}
{"bond": "N2-C3", "length_angstrom": 1.413}
{"bond": "C3:C4", "length_angstrom": 1.397}
{"bond": "C4:C5", "length_angstrom": 1.394}
{"bond": "C5:C6", "length_angstrom": 1.386}
{"bond": "C6:C7", "length_angstrom": 1.394}
{"bond": "C7:C8", "length_angstrom": 1.385}
{"bond": "N2-C9", "length_angstrom": 1.447}
{"bond": "C9-O10", "length_angstrom": 1.422}
{"bond": "O10-C11", "length_angstrom": 1.415}
{"bond": "C11-C12", "length_angstrom": 1.525}
{"bond": "C12-C13", "length_angstrom": 1.524}
{"bond": "C13-O14", "length_angstrom": 1.416}
{"bond": "C11-S15", "length_angstrom": 1.820}
{"bond": "S15-C16", "length_angstrom": 1.819}
{"bond": "C16-C17", "length_angstrom": 1.525}
{"bond": "C17-C18", "length_angstrom": 1.539}
{"bond": "C18-C19", "length_angstrom": 1.548}
{"bond": "C19-C20", "length_angstrom": 1.537}
{"bond": "C8:C3", "length_angstrom": 1.403}
{"bond": "C20-C9", "length_angstrom": 1.527}
{"bond": "C20-C16", "length_angstrom": 1.535}

{"angle": "C1-N2-C3", "value_degrees": 117.0}
{"angle": "C1-N2-C9", "value_degrees": 116.3}
{"angle": "C3-N2-C9", "value_degrees": 115.2}
{"angle": "N2-C3-C4", "value_degrees": 121.8}
{"angle": "N2-C3-C8", "value_degrees": 119.6}
{"angle": "C4-C3-C8", "value_degrees": 118.6}
{"angle": "C3-C4-C5", "value_degrees": 120.5}
{"angle": "C4-C5-C6", "value_degrees": 120.7}
{"angle": "C5-C6-C7", "value_degrees": 119.0}
{"angle": "C6-C7-C8", "value_degrees": 120.8}
{"angle": "C7-C8-C3", "value_degrees": 120.4}
{"angle": "N2-C9-O10", "value_degrees": 105.7}
{"angle": "N2-C9-C20", "value_degrees": 117.2}
{"angle": "O10-C9-C20", "value_degrees": 112.0}